**Computed geometry (gas phase, Å, at the energy minimum)**

COCCOCOCC(F)F, C6H12F2O3:

Rotational constants (GHz): 3.099, 0.328, 0.310

23
C6H12F2O3
H 0.46 -1.20 0.53
H 0.21 2.73 1.70
C 0.91 1.67 3.41
H -1.70 -1.84 -4.27
H 1.28 0.69 3.72
H -1.73 -1.24 -0.76
O -0.72 -1.42 -2.56
H -0.71 -2.68 -0.93
C -0.78 -1.62 -1.16
C -1.83 -2.01 -3.20
C 1.21 1.27 -0.19
O 1.47 1.16 1.19
H -1.87 -3.09 -3.01
C 0.36 -0.89 -0.52
H 2.12 0.95 -0.68
O 0.12 0.51 -0.59
F 1.89 2.58 3.59
H -2.76 -1.55 -2.87
C 0.43 1.69 1.98
H 0.96 2.30 -0.45
F -0.13 2.02 4.21
H 1.30 -1.13 -1.04
H -0.48 1.10 1.90

COCCOCOCC1CCC1, C9H18O3:

Rotational constants (GHz): 1.606, 0.405, 0.351

30
C9H18O3
H 1.05 -0.26 -1.40
O 1.17 0.86 0.32
C 2.94 -1.68 0.15
H -4.04 1.42 -1.28
H 1.04 2.05 -1.36
O -3.21 0.93 0.55
O -0.67 2.14 -0.33
H 3.28 -3.75 -0.71
H 3.27 -1.25 -0.79
C 0.73 2.03 -0.31
H -0.34 -0.41 -0.30
C -3.35 0.70 -0.84
C 2.69 -3.20 0.01
H -0.87 1.48 1.61
H 1.13 -1.53 1.37
H -3.76 -0.30 -0.95
C 1.41 -1.50 0.31
H 1.09 -2.78 -1.42
H 2.76 -3.70 0.98
C -1.23 2.28 0.96
H -3.15 2.48 1.84
H 0.44 -3.53 0.05
H -0.92 3.24 1.40
C 1.22 -2.88 -0.34
H 3.58 -1.33 0.95
H -2.39 0.76 -1.36
C -2.73 2.22 0.86
H -3.09 2.95 0.13
H 1.18 2.85 0.25
C 0.75 -0.32 -0.35

COCCOCOCCOC, C7H16O4:

Rotational constants (GHz): 2.095, 0.429, 0.387

27
C7H16O4
H -0.88 -0.14 -0.07
H -0.75 1.20 -2.31
C -1.16 2.20 -2.27
O 0.99 -0.68 0.63
H -0.50 -4.75 2.52
C 0.63 3.11 -1.02
H 1.89 -1.07 -1.17
H -0.89 -1.22 2.24
C -0.31 -1.04 0.19
H -2.25 2.16 -2.26
H -2.06 -3.89 2.41
H 2.39 2.32 -0.08
C -1.00 -1.78 1.30
H -0.84 2.75 -3.17
O -0.44 -3.06 1.41
H -2.07 -1.86 1.07
C -0.97 -3.77 2.51
O -0.76 2.89 -1.10
H 1.06 3.24 -2.02
C 1.82 -0.29 -0.42
H -0.77 -3.25 3.45
H -0.24 -1.68 -0.69
H 0.85 1.81 0.66
C 1.35 2.01 -0.29
O 1.36 0.84 -1.10
H 0.76 4.04 -0.46
H 2.80 -0.10 0.04

COCCOCOCCl, C5H11ClO3:

Rotational constants (GHz): 2.169, 0.763, 0.644

20
C5H11ClO3
C 2.18 -0.40 0.03
H 0.62 1.94 -1.74
O -0.79 0.53 -1.55
H -0.18 1.88 -0.13
C 0.52 -0.76 1.65
H 2.89 0.37 -0.28
H -2.22 -0.82 -1.22
H -1.20 -1.98 1.31
C -0.65 -1.19 0.79
H -2.67 0.85 -0.75
O 1.36 0.18 1.03
C -0.31 1.78 -1.20
H -0.30 -1.59 -0.16
H 2.74 -1.25 0.43
C -1.88 0.10 -0.75
Cl -1.42 3.10 -1.71
H 0.13 -0.27 2.55
H 1.09 -1.65 1.95
H 1.61 -0.72 -0.84
O -1.52 -0.09 0.58

COCCOCOC[N+](=O)[O-], C5H11NO5:

Rotational constants (GHz): 3.247, 0.403, 0.378

22
C5H11NO5
C -3.36 1.43 0.17
C 0.29 1.36 0.15
H -1.24 1.83 1.56
H -0.66 -0.86 -0.60
N 2.66 -2.95 -0.31
H 1.03 2.06 0.55
C 0.27 -0.99 -0.06
H -3.56 2.46 -0.13
H -1.19 2.91 0.15
C -1.09 1.87 0.48
O 0.55 0.10 0.76
H 0.24 -1.86 0.58
H -3.53 1.32 1.24
H -4.03 0.76 -0.37
O 1.26 -1.15 -1.08
O -2.04 1.06 -0.17
H 0.43 1.30 -0.93
C 2.50 -1.46 -0.59
O 1.68 -3.67 -0.39
O 3.79 -3.29 -0.01
H 3.25 -1.25 -1.34
H 2.74 -0.98 0.35